# Isomers (calculated, isolated molecules, 298.15 K)

## C12H17NO2 (±3 kJ/mol)

isomer	relative enthalpy (kJ/mol)
CC(C)(C)C/C(=N\O)Oc1ccccc1	225.9
CCCOC(=N)Cc1ccc(OC)cc1	128.3
Cc1ccc(CC(=O)C[C@H](O)CN)cc1	65.8
CC(=O)NC[C@H](O)CCc1ccccc1	11.7
CC(C)COC(=O)NCc1ccccc1	6.2
CC(C)(C)CC(=O)Nc1cccc(O)c1	0.0

## C12H22N2O (±1 kJ/mol)

isomer	relative enthalpy (kJ/mol)
NC(=O)[C@H]1CCCC[C@H]2CCCN[C@H]2C1	18.9
NC(=O)[C@H]1CCCC[C@@H]2CCCN[C@H]2C1	12.8
NC(=O)[C@H]1CCCC[C@@H]2CCCN[C@@H]2C1	11.3
NC(=O)[C@H]1CCCC[C@H]2CCCN[C@@H]2C1	0.0